Calculated geometry and vibrations (gas phase, Å, at the energy minimum)

NCC[C@@H](Cl)Br, C3H7BrClN

13
NCC[C@@H](Cl)Br
C 0.37 0.33 1.40
H 0.05 0.17 -2.03
Cl 2.01 -0.31 1.57
H -0.85 1.34 -0.01
N -0.92 -1.24 -0.73
H 0.88 1.60 -0.25
H 1.09 -0.80 -1.00
C 0.13 0.84 -0.01
Br 0.07 1.74 2.69
H -0.81 -2.07 -1.29
H -1.83 -0.85 -0.96
C 0.13 -0.27 -1.04
H -0.31 -0.47 1.66

Harmonic vibrations (cm^-1): 60, 134, 191, 225, 248, 274, 392, 472, 650, 735, 825, 901, 922, 1009, 1094, 1107, 1153, 1202, 1264, 1324, 1335, 1391, 1425, 1476, 1519, 1662, 3006, 3047, 3096, 3108, 3175, 3508, 3598
Zero-point energy: 272.3 kJ/mol
Entropy at 298.15 K (vibrations below 60 cm^-1 counted as 60): 371.6 J/(mol K)
Rotational constants (GHz): 2.637, 1.009, 0.798

CS(=O)(=O)[C@@]1(C(=O)O)CN(C(F)F)C[C@@](/C=N/O)(NN)C1, C9H16F2N4O5S

37
CS(=O)(=O)[C@@]1(C(=O)O)CN(C(F)F)C[C@@](/C=N/O)(NN)C1
O 2.62 0.50 -0.37
H 0.68 -0.25 -1.74
N 1.18 -2.76 -0.19
C -0.60 -1.16 -0.26
C 1.71 1.00 0.49
H -1.58 1.94 0.40
S 0.50 2.74 -1.20
H 0.88 -1.51 1.42
H 2.60 -3.95 0.03
C 1.44 2.30 -2.63
O 1.96 1.23 1.64
C -0.11 0.06 -1.06
H -0.99 1.30 3.43
C -0.69 1.54 0.89
H 2.41 1.92 -2.33
H -0.97 0.41 -1.65
C -1.60 -0.69 0.79
H -2.49 -0.30 0.27
O 1.26 3.68 -0.43
H -2.65 -3.09 -0.30
C -1.52 0.52 2.88
H -1.90 -1.52 1.42
H 3.44 0.38 0.13
C 0.57 -1.83 0.43
O 2.25 -3.25 0.58
F -1.49 -0.63 3.59
H -1.12 -3.66 -0.08
C 0.36 1.23 -0.18
H 0.89 1.59 -3.22
F -2.85 0.87 2.83
N -1.76 -3.25 -0.75
N -0.96 0.32 1.62
N -1.28 -2.01 -1.24
O -0.83 3.06 -1.64
H 1.54 3.24 -3.17
H -0.29 2.29 1.57
H -0.63 -2.24 -1.98

Harmonic vibrations (cm^-1): 36, 44, 47, 64, 73, 87, 98, 115, 138, 144, 157, 181, 185, 203, 232, 245, 250, 260, 281, 307, 311, 322, 366, 371, 389, 411, 424, 435, 485, 493, 501, 530, 543, 560, 566, 595, 617, 663, 696, 750, 765, 780, 808, 854, 908, 930, 936, 950, 957, 973, 979, 983, 991, 1006, 1026, 1067, 1100, 1131, 1150, 1162, 1170, 1180, 1196, 1235, 1252, 1265, 1282, 1284, 1322, 1326, 1336, 1353, 1368, 1374, 1380, 1392, 1398, 1430, 1435, 1450, 1458, 1469, 1494, 1500, 1517, 1532, 1669, 1691, 1824, 3008, 3033, 3047, 3070, 3111, 3122, 3125, 3125, 3136, 3170, 3199, 3458, 3525, 3588, 3759, 3837
Zero-point energy: 750.8 kJ/mol
Entropy at 298.15 K (vibrations below 60 cm^-1 counted as 60): 635.5 J/(mol K)
Rotational constants (GHz): 0.339, 0.250, 0.201

CS(=O)(=O)[C@@]1(C(=O)O)CN(C(F)F)C[C@@](/C=N\O)(NN)C1, C9H16F2N4O5S

37
CS(=O)(=O)[C@@]1(C(=O)O)CN(C(F)F)C[C@@](/C=N\O)(NN)C1
O -2.88 -1.92 0.99
H -2.02 1.16 1.15
C 1.33 0.93 -0.31
H 2.08 1.45 0.28
N 0.11 1.72 -0.30
H 0.15 -1.04 3.35
S 2.45 -1.54 -0.01
F 1.10 3.62 0.43
H -4.16 -0.49 -0.90
H 4.69 -1.37 0.43
O 2.29 -2.69 0.84
H -0.46 -2.00 0.21
C 1.04 -0.43 0.32
C -0.91 1.13 -1.16
H 1.70 0.78 -1.33
H -0.63 3.63 -0.58
C 0.95 -0.30 1.84
N -3.50 -0.14 -1.58
F 0.98 3.33 -1.72
H -1.76 1.81 -1.25
H -2.42 -1.78 -1.17
H -0.53 0.92 -2.16
H 4.04 0.20 -0.12
O 0.10 -1.17 2.39
O 2.54 -1.70 -1.43
H 0.13 -1.41 -1.35
C -1.38 -0.18 -0.53
C -2.09 0.15 0.77
H -3.40 -2.37 1.67
N -2.26 -0.84 -1.50
H -3.88 -0.32 -2.50
N -2.82 -0.60 1.50
O 1.62 0.47 2.47
C 3.88 -0.65 0.53
H 3.75 -0.35 1.57
C -0.17 -1.11 -0.34
C 0.32 3.09 -0.54

Harmonic vibrations (cm^-1): 42, 55, 57, 64, 75, 86, 105, 116, 121, 156, 165, 188, 203, 205, 233, 255, 267, 287, 302, 313, 316, 340, 347, 375, 381, 414, 428, 446, 487, 502, 514, 540, 553, 569, 579, 618, 655, 690, 714, 742, 782, 785, 839, 851, 885, 894, 910, 937, 942, 970, 978, 985, 990, 1013, 1030, 1072, 1092, 1134, 1152, 1166, 1171, 1186, 1206, 1236, 1247, 1281, 1288, 1319, 1332, 1336, 1344, 1356, 1370, 1375, 1377, 1384, 1396, 1410, 1425, 1443, 1457, 1468, 1499, 1503, 1520, 1526, 1672, 1704, 1794, 3014, 3018, 3058, 3066, 3107, 3130, 3138, 3144, 3170, 3176, 3189, 3455, 3509, 3584, 3765, 3844
Zero-point energy: 753.0 kJ/mol
Entropy at 298.15 K (vibrations below 60 cm^-1 counted as 60): 629.7 J/(mol K)
Rotational constants (GHz): 0.326, 0.278, 0.205

CS(=O)(=O)[C@@]1(C(=O)O)CN(C(F)F)C[C@](/C=N/O)(NN)C1, C9H16F2N4O5S

37
CS(=O)(=O)[C@@]1(C(=O)O)CN(C(F)F)C[C@](/C=N/O)(NN)C1
H -2.17 1.85 2.10
H -3.30 2.15 0.01
N -1.98 0.06 3.08
H 1.49 -1.61 -1.26
F 0.01 -3.83 0.35
H 3.29 0.28 -2.40
C -1.27 0.27 0.78
C -1.06 -1.23 0.87
O 3.04 0.60 1.08
H -1.99 -0.02 -1.11
H 0.65 0.87 1.52
H -2.02 -1.73 0.94
H -0.03 2.04 0.41
H -0.23 2.07 -2.95
O 2.62 2.39 -0.60
C 0.99 -1.18 -0.39
F -1.78 -3.38 -0.79
N -2.61 1.81 -0.63
O -0.05 1.90 -2.02
C -0.48 -3.03 -0.65
H -0.47 -1.48 1.76
H -1.81 2.43 -0.63
C -1.86 0.81 2.06
C 0.10 0.97 0.59
H 3.74 -0.89 -1.12
O 0.85 0.06 -2.91
C 0.58 0.73 -1.94
H 4.65 0.63 -1.29
H 1.54 -1.45 0.52
S 2.64 1.00 -0.24
H -2.58 0.11 4.84
C 0.96 0.34 -0.52
O -2.53 0.77 4.15
C 3.68 0.15 -1.40
H 0.06 -3.27 -1.56
N -2.27 0.48 -0.28
N -0.38 -1.66 -0.36

Harmonic vibrations (cm^-1): 34, 38, 48, 66, 74, 81, 103, 119, 126, 151, 162, 187, 200, 209, 232, 241, 262, 265, 295, 322, 326, 328, 354, 366, 405, 410, 416, 442, 478, 492, 508, 525, 540, 571, 580, 597, 614, 678, 703, 722, 757, 770, 782, 840, 898, 907, 919, 943, 952, 968, 972, 980, 984, 994, 1030, 1069, 1107, 1145, 1160, 1167, 1172, 1192, 1200, 1231, 1254, 1267, 1281, 1296, 1320, 1332, 1347, 1356, 1370, 1378, 1386, 1403, 1409, 1428, 1439, 1448, 1458, 1467, 1490, 1496, 1508, 1514, 1674, 1704, 1794, 3012, 3040, 3058, 3066, 3114, 3114, 3118, 3123, 3150, 3169, 3188, 3475, 3547, 3592, 3762, 3840
Zero-point energy: 751.2 kJ/mol
Entropy at 298.15 K (vibrations below 60 cm^-1 counted as 60): 633.1 J/(mol K)
Rotational constants (GHz): 0.329, 0.239, 0.200

C#CCC[SiH3], C4H8Si

13
C#CCC[SiH3]
H 1.58 0.07 -0.18
H 0.93 -1.64 2.10
H -0.42 0.89 1.12
H -1.44 -1.59 2.48
H -0.55 -2.72 0.56
C 0.59 0.12 -0.63
H -1.48 0.09 -0.01
H 0.51 -0.73 -1.31
C 0.49 1.36 -1.41
H 0.29 3.28 -2.59
C -0.50 0.03 0.45
C 0.38 2.38 -2.03
Si -0.39 -1.55 1.45

Harmonic vibrations (cm^-1): 74, 131, 139, 226, 330, 467, 519, 612, 646, 649, 752, 769, 946, 947, 950, 965, 970, 1040, 1171, 1212, 1320, 1358, 1460, 1489, 2174, 2245, 2246, 2257, 3037, 3048, 3073, 3098, 3465
Zero-point energy: 261.9 kJ/mol
Entropy at 298.15 K (vibrations below 60 cm^-1 counted as 60): 345.0 J/(mol K)
Rotational constants (GHz): 20.825, 1.447, 1.397

Fc1ccc([C@@H]2N[C@H]2C(F)F)cc1, C9H8F3N

21
Fc1ccc([C@@H]2N[C@H]2C(F)F)cc1
C -0.33 -2.95 1.41
C 0.42 -1.00 -0.10
F -1.33 -3.86 1.38
C -0.91 2.39 -1.15
H 1.42 -1.36 0.08
H 0.03 -2.73 -1.12
C 0.08 3.20 -0.63
N -0.46 -1.87 -0.90
H 1.93 3.37 0.43
F 0.79 -3.57 0.95
H 2.13 0.90 0.72
C 1.18 2.69 0.05
H -1.54 0.35 -1.40
C -0.79 1.01 -0.98
F -0.02 4.53 -0.79
H -1.57 -1.26 0.84
H -0.16 -2.68 2.45
C -0.67 -1.78 0.54
C 0.29 0.47 -0.31
H -1.74 2.83 -1.67
C 1.28 1.32 0.20

Harmonic vibrations (cm^-1): 37, 57, 71, 116, 190, 197, 265, 336, 393, 423, 428, 458, 524, 546, 558, 642, 716, 744, 765, 828, 836, 850, 874, 900, 960, 986, 1007, 1034, 1036, 1102, 1108, 1114, 1136, 1173, 1179, 1208, 1237, 1265, 1291, 1319, 1328, 1358, 1397, 1419, 1442, 1494, 1558, 1645, 1662, 3103, 3157, 3165, 3179, 3198, 3217, 3217, 3516
Zero-point energy: 412.5 kJ/mol
Entropy at 298.15 K (vibrations below 60 cm^-1 counted as 60): 438.8 J/(mol K)
Rotational constants (GHz): 2.664, 0.313, 0.298